Tautomeric equilibria (calculated, gas phase, 298.15 K, machine-learned potential, ±0.7 kcal/mol)

| tautomer A | tautomer B | ΔH (A to B) (kcal/mol) | ΔG (A to B) (kcal/mol) | B at equilibrium (%) |
| --- | --- | --- | --- | --- |
| COC(=O)c1cccc(C(=O)C=[N+]([O-])O)c1 | COC(=O)c1cccc(C(=O)C[N+](=O)[O-])c1 | -2.8 | -3.9 | >99 |
| COC(=O)c1cccc(C(O)=C=[N+]([O-])O)c1 | COC(=O)c1cccc(C(=O)C[N+](=O)[O-])c1 | -44.9 | -44.6 | >99 |
| COC(=O)c1cccc(C(O)=C[N+](=O)[O-])c1 | COC(=O)c1cccc(C(=O)C[N+](=O)[O-])c1 | 0.6 | -0.5 | 69 |